Distorted molecules, computed positions (Å) and forces (eV/Å, ±0.009). Atoms in the order of the SMILES, hydrogens last

**CN(C)/N=C/C=C/C=O**

Energy above the relaxed shape: 0.34 eV

atom x y z Fx Fy Fz
C1 1.03 1.16 -1.90 1.57 -0.79 0.37
N2 0.06 0.08 -1.85 0.13 -0.82 -1.89
C3 0.22 -0.95 -2.91 -1.86 2.69 -1.02
N4 -0.35 -0.43 -0.69 -0.19 -0.67 -1.45
C5 -0.12 0.20 0.37 0.17 1.05 2.02
C6 -0.68 -0.34 1.59 0.70 0.35 0.95
C7 -0.51 0.20 2.82 0.43 1.32 0.23
C8 -1.10 -0.42 4.02 1.03 1.27 -0.09
O9 -0.98 0.05 5.14 -0.14 -0.21 -0.34
H10 1.29 1.35 -2.95 -0.11 -0.21 0.41
H11 0.66 2.07 -1.48 -0.27 0.30 0.28
H12 1.97 0.85 -1.33 -1.04 0.55 -0.75
H13 -0.62 -1.63 -2.86 -0.14 -0.13 0.15
H14 0.17 -0.41 -3.93 0.13 -0.81 1.45
H15 1.12 -1.47 -2.84 1.64 -0.88 0.24
H16 0.45 1.15 0.43 -0.30 -0.42 -0.02
H17 -1.18 -1.28 1.53 -0.36 -0.31 -0.29
H18 0.06 1.18 2.96 -0.84 -1.43 -0.16
H19 -1.62 -1.34 3.85 -0.57 -0.85 -0.09

**CO/C=C/C=O**

Energy above the relaxed shape: 0.43 eV

atom x y z Fx Fy Fz
C1 -0.87 -0.50 -1.73 0.01 -0.03 -0.04
O2 -1.49 -0.02 -0.55 0.07 0.01 0.05
C3 -0.68 0.24 0.48 -0.17 0.04 0.04
C4 0.66 0.11 0.53 0.69 0.06 0.36
C5 1.33 0.47 1.77 5.19 -0.36 0.56
O6 2.65 0.39 1.97 -6.18 0.34 -0.93
H7 -1.66 -0.66 -2.45 0.01 0.00 0.01
H8 -0.36 -1.44 -1.53 0.00 0.01 0.00
H9 -0.16 0.23 -2.11 0.00 0.00 0.00
H10 -1.23 0.60 1.33 -0.02 0.00 0.00
H11 1.26 -0.24 -0.29 -0.02 0.00 0.01
H12 0.66 0.82 2.58 0.44 -0.07 -0.07

**OCC[C@@H](F)CC1CCC1**

Energy above the relaxed shape: 0.97 eV

atom x y z Fx Fy Fz
O1 -0.74 3.08 -1.15 0.00 -0.03 -0.02
C2 -0.99 2.18 -2.23 0.01 -0.01 0.03
C3 -0.44 0.83 -1.83 0.00 0.01 0.02
C4 -1.20 0.22 -0.67 0.02 0.03 -0.01
F5 -2.51 -0.01 -1.10 0.00 -0.01 0.00
C6 -0.63 -1.10 -0.18 -0.01 -0.02 -0.06
C7 0.68 -0.93 0.57 -0.32 -0.10 0.22
C8 0.67 -0.19 1.92 -3.02 -0.56 1.57
C9 1.71 -1.21 2.44 -0.26 -0.06 0.12
C10 1.27 -2.16 1.30 -0.03 -0.01 0.01
H11 -1.19 3.90 -1.33 -0.01 0.02 0.00
H12 -2.06 2.11 -2.43 0.00 0.00 0.00
H13 -0.48 2.53 -3.13 0.00 0.01 -0.01
H14 0.61 0.94 -1.55 -0.01 0.00 -0.01
H15 -0.49 0.15 -2.68 0.00 -0.01 -0.01
H16 -1.26 0.93 0.15 0.00 -0.01 0.02
H17 -0.50 -1.77 -1.04 0.00 0.00 -0.02
H18 -1.36 -1.56 0.48 0.03 0.01 0.02
H19 1.45 -0.50 -0.08 0.02 0.08 0.03
H20 -0.58 -0.36 2.57 3.83 0.56 -2.02
H21 0.93 0.87 1.93 -0.29 0.00 0.16
H22 2.72 -0.85 2.28 -0.02 0.06 -0.01
H23 1.61 -1.56 3.46 0.03 0.00 -0.02
H24 2.03 -2.74 0.79 0.01 0.01 0.00
H25 0.47 -2.82 1.64 0.01 0.03 -0.01

**C=C[C@@H](Cl)S/C=C/Cl**

Energy above the relaxed shape: 0.26 eV

atom x y z Fx Fy Fz
C1 2.06 0.09 0.82 2.42 1.25 -1.36
C2 0.97 -0.38 1.31 -2.90 0.47 1.32
C3 -0.36 0.36 1.43 0.20 -0.71 -0.94
Cl4 -0.24 2.06 0.90 -0.04 -0.03 0.28
S5 -1.65 -0.52 0.50 0.48 -0.06 -1.10
C6 -0.89 -0.54 -1.14 -2.44 0.93 1.25
C7 -1.59 -0.05 -2.16 -0.74 0.46 0.30
Cl8 -1.03 -0.09 -3.76 0.41 -0.12 -0.72
H9 2.97 -0.49 0.81 0.04 -0.22 0.01
H10 2.14 1.08 0.38 -0.15 -0.12 0.20
H11 0.90 -1.35 1.73 0.02 -0.97 0.33
H12 -0.80 0.29 2.41 0.41 0.37 0.37
H13 0.06 -0.94 -1.22 1.80 -0.85 -0.27
H14 -2.56 0.45 -2.09 0.49 -0.40 0.33

**C[S@@](=O)c1cccc(/C=C\c2ccncc2)c1**

Energy above the relaxed shape: 3.64 eV

atom x y z Fx Fy Fz
C1 -2.45 -1.52 -0.60 0.00 0.01 -0.02
S2 -1.38 -2.21 -1.88 -0.05 -0.18 0.15
O3 -2.18 -2.22 -3.12 -0.03 0.03 -0.07
C4 -0.28 -0.80 -1.98 1.38 -0.06 2.02
C5 -0.33 0.00 -3.12 0.60 1.50 -1.02
C6 0.56 1.06 -3.22 -1.55 -1.49 -0.51
C7 1.47 1.33 -2.20 2.00 5.14 -4.30
C8 1.76 0.86 -1.08 -9.03 -9.89 1.25
C9 2.46 0.84 0.02 5.14 2.28 3.62
C10 2.23 0.78 1.34 -0.41 -0.25 0.27
C11 0.93 0.51 1.99 -0.05 0.17 -0.02
C12 -0.24 1.14 1.59 0.02 0.00 -0.07
C13 -1.43 0.84 2.25 -0.06 0.00 0.01
N14 -1.52 -0.02 3.27 0.00 0.02 -0.03
C15 -0.39 -0.60 3.66 -0.01 -0.04 0.03
C16 0.85 -0.37 3.07 0.08 0.01 -0.01
C17 0.63 -0.55 -0.96 0.74 1.95 -0.91
H18 -2.89 -0.61 -0.98 0.00 0.00 0.01
H19 -3.21 -2.27 -0.40 -0.03 -0.01 0.00
H20 -1.86 -1.33 0.30 0.01 -0.01 -0.03
H21 -1.04 -0.25 -3.89 0.00 0.03 -0.03
H22 0.55 1.69 -4.11 0.08 0.01 0.12
H23 2.15 2.16 -2.29 -0.06 0.98 -1.32
H24 3.46 1.12 -0.30 0.94 0.01 0.89
H25 3.06 0.96 2.01 0.06 -0.29 -0.10
H26 -0.24 1.84 0.77 -0.01 -0.01 0.01
H27 -2.35 1.33 1.95 0.01 -0.01 0.00
H28 -0.47 -1.29 4.49 0.00 0.02 -0.02
H29 1.73 -0.88 3.45 -0.01 0.01 0.00
H30 0.68 -1.21 -0.10 0.20 0.05 0.08

**N#CC[C@@H](O)C(=O)COc1ccccc1**

Energy above the relaxed shape: 0.30 eV

atom x y z Fx Fy Fz
N1 1.80 -4.38 -0.21 0.01 -0.07 0.03
C2 1.70 -3.33 -0.68 -0.01 0.07 -0.03
C3 1.54 -1.98 -1.21 0.00 0.00 0.02
C4 0.06 -1.54 -1.21 -0.24 -0.05 -0.19
O5 -0.65 -2.25 -2.18 0.02 0.02 -0.08
C6 -0.57 -1.76 0.16 0.48 -0.28 -1.16
O7 -1.57 -2.44 0.26 0.04 0.13 0.25
C8 0.16 -1.16 1.31 -3.78 0.97 3.27
O9 0.84 0.01 1.10 1.08 0.59 -0.61
C10 0.15 1.15 0.80 -0.14 -0.06 -0.05
C11 -1.24 1.23 0.73 0.02 -0.06 0.01
C12 -1.83 2.45 0.41 0.02 0.03 0.01
C13 -1.06 3.57 0.15 0.01 -0.03 0.01
C14 0.33 3.48 0.22 -0.03 0.01 0.01
C15 0.93 2.28 0.54 0.05 -0.03 0.03
H16 2.14 -1.29 -0.62 0.01 -0.01 -0.01
H17 1.89 -1.95 -2.24 0.00 0.00 0.00
H18 0.04 -0.47 -1.42 0.02 -0.01 -0.02
H19 -1.36 -2.72 -1.71 0.00 0.00 0.00
H20 -0.67 -0.97 2.14 1.55 -0.55 -1.57
H21 0.79 -1.88 1.77 0.91 -0.66 0.08
H22 -1.87 0.38 0.93 0.01 -0.01 -0.01
H23 -2.91 2.51 0.36 -0.02 0.00 0.00
H24 -1.53 4.51 -0.10 0.00 0.01 -0.01
H25 0.94 4.35 0.02 0.00 0.00 0.00
H26 2.01 2.18 0.61 -0.01 0.00 -0.01